Proton affinity by substituent (calculated, gas phase, 298.15 K, ±2 kJ/mol)

substituent      molecule                   product                        proton affinity (kJ/mol)
nitro            C#Cc1cnc([N+](=O)[O-])nc1  C#Cc1cnc([N+](=O)[O-])[nH+]c1  837.7
fluoro           C#Cc1cnc(F)nc1             C#Cc1cnc(F)[nH+]c1             843.4
chloro           C#Cc1cnc(Cl)nc1            C#Cc1cnc(Cl)[nH+]c1            863.7
H                C#Cc1cncnc1                C#Cc1cnc[nH+]c1                881.0
carboxy          C#Cc1cnc(C(=O)O)nc1        C#Cc1cnc(C(=O)O)[nH+]c1        884.7
mercapto         C#Cc1cnc(S)nc1             C#Cc1cnc(S)[nH+]c1             884.7
hydroxy          C#Cc1cnc(O)nc1             C#Cc1cnc(O)[nH+]c1             889.2
ethynyl          C#Cc1cnc(C#C)nc1           C#Cc1cnc(C#C)[nH+]c1           889.4
amino            C#Cc1cnc(N)nc1             C#Cc1cnc(N)[nH+]c1             905.3
vinyl            C#Cc1cnc(C=C)nc1           C#Cc1cnc(C=C)[nH+]c1           905.8
methylthio       C#Cc1cnc(SC)nc1            C#Cc1cnc(SC)[nH+]c1            906.0
cyclopropyl      C#Cc1cnc(C2CC2)nc1         C#Cc1cnc(C2CC2)[nH+]c1         906.0
ethyl            C#Cc1cnc(CC)nc1            C#Cc1cnc(CC)[nH+]c1            908.4
methoxycarbonyl  C#Cc1cnc(C(=O)OC)nc1       C#Cc1cnc(C(=O)OC)[nH+]c1       908.8
phenyl           C#Cc1cnc(-c2ccccc2)nc1     C#Cc1cnc(-c2ccccc2)[nH+]c1     913.4
isopropyl        C#Cc1cnc(C(C)C)nc1         C#Cc1cnc(C(C)C)[nH+]c1         913.5
hydroxymethyl    C#Cc1cnc(CO)nc1            C#Cc1cnc(CO)[nH+]c1            914.5
tert-butyl       C#Cc1cnc(C(C)(C)C)nc1      C#Cc1cnc(C(C)(C)C)[nH+]c1      922.3
dimethylamino    C#Cc1cnc(N(C)C)nc1         C#Cc1cnc(N(C)C)[nH+]c1         935.6
aminomethyl      C#Cc1cnc(CN)nc1            C#Cc1cnc(CN)[nH+]c1            940.5

substituent      molecule                                product                               proton affinity (kJ/mol)
cyano            N#Cc1cncc([N+](=O)[O-])c1               N#Cc1c[nH+]cc([N+](=O)[O-])c1         822.1
methylsulfonyl   CS(=O)(=O)c1cncc([N+](=O)[O-])c1        CS(=O)(=O)c1c[nH+]cc([N+](=O)[O-])c1  846.0
formyl           O=Cc1cncc([N+](=O)[O-])c1               O=Cc1c[nH+]cc([N+](=O)[O-])c1         851.6
chloro           O=[N+]([O-])c1cncc(Cl)c1                O=[N+]([O-])c1c[nH+]cc(Cl)c1          853.1
bromo            O=[N+]([O-])c1cncc(Br)c1                O=[N+]([O-])c1c[nH+]cc(Br)c1          856.1
carboxy          O=C(O)c1cncc([N+](=O)[O-])c1            O=C(O)c1c[nH+]cc([N+](=O)[O-])c1      859.4
acetyl           CC(=O)c1cncc([N+](=O)[O-])c1            CC(=O)c1c[nH+]cc([N+](=O)[O-])c1      867.5
ethynyl          C#Cc1cncc([N+](=O)[O-])c1               C#Cc1c[nH+]cc([N+](=O)[O-])c1         868.6
carbamoyl        NC(=O)c1cncc([N+](=O)[O-])c1            NC(=O)c1c[nH+]cc([N+](=O)[O-])c1      869.7
methoxycarbonyl  COC(=O)c1cncc([N+](=O)[O-])c1           COC(=O)c1c[nH+]cc([N+](=O)[O-])c1     871.2
H                3-nitropyridine (O=[N+]([O-])c1cccnc1)  O=[N+]([O-])c1ccc[nH+]c1              872.0
acetoxy          CC(=O)Oc1cncc([N+](=O)[O-])c1           CC(=O)Oc1c[nH+]cc([N+](=O)[O-])c1     881.9
vinyl            C=Cc1cncc([N+](=O)[O-])c1               C=Cc1c[nH+]cc([N+](=O)[O-])c1         885.3
methyl           Cc1cncc([N+](=O)[O-])c1                 Cc1c[nH+]cc([N+](=O)[O-])c1           887.6
methylthio       CSc1cncc([N+](=O)[O-])c1                CSc1c[nH+]cc([N+](=O)[O-])c1          888.8
hydroxymethyl    O=[N+]([O-])c1cncc(CO)c1                O=[N+]([O-])c1c[nH+]cc(CO)c1          896.5
amino            Nc1cncc([N+](=O)[O-])c1                 Nc1c[nH+]cc([N+](=O)[O-])c1           900.4
tert-butyl       CC(C)(C)c1cncc([N+](=O)[O-])c1          CC(C)(C)c1c[nH+]cc([N+](=O)[O-])c1    901.2
benzyl           O=[N+]([O-])c1cncc(Cc2ccccc2)c1         O=[N+]([O-])c1c[nH+]cc(Cc2ccccc2)c1   902.1
aminomethyl      NCc1cncc([N+](=O)[O-])c1                NCc1c[nH+]cc([N+](=O)[O-])c1          902.1